Conformers, computed (isolated molecules, atoms numbered as in the SMILES, hydrogens last, from a machine-learned potential, ±0.4 kJ/mol)

CC(=O)/C=C/C(=O)CCF:

| conformer | shape | relative energy (kJ/mol) |
| --- | --- | --- |
| 1 | C1-C2-C4-C5 0°; C4-C5-C6-O7 180°; C5-C6-C8-C9 -179°; C6-C8-C9-F10 180° | 0.0 |
| 2 | C1-C2-C4-C5 -179°; C4-C5-C6-O7 2°; C5-C6-C8-C9 180°; C6-C8-C9-F10 -180° | 2.3 |
| 3 | C1-C2-C4-C5 -2°; C4-C5-C6-O7 -170°; C5-C6-C8-C9 -101°; C6-C8-C9-F10 66° | 3.2 |
| 4 | C1-C2-C4-C5 0°; C4-C5-C6-O7 0°; C5-C6-C8-C9 -180°; C6-C8-C9-F10 -180° | 3.7 |

CC(=O)/C=C\C(=O)CCF:

| conformer | shape | relative energy (kJ/mol) |
| --- | --- | --- |
| 1 | C1-C2-C4-C5 -179°; C4-C5-C6-O7 -106°; C5-C6-C8-C9 -158°; C6-C8-C9-F10 -175° | 0.0 |
| 2 | C1-C2-C4-C5 -177°; C4-C5-C6-O7 -112°; C5-C6-C8-C9 104°; C6-C8-C9-F10 -63° | 0.9 |
| 3 | C1-C2-C4-C5 179°; C4-C5-C6-O7 -110°; C5-C6-C8-C9 105°; C6-C8-C9-F10 -63° | 0.9 |
| 4 | C1-C2-C4-C5 -83°; C4-C5-C6-O7 1°; C5-C6-C8-C9 180°; C6-C8-C9-F10 -180° | 3.5 |

CC(=O)/C=C\C(=O)COC(F)(F)F:

| conformer | shape | relative energy (kJ/mol) |
| --- | --- | --- |
| 1 | C1-C2-C4-C5 -159°; C4-C5-C6-O7 -126°; C5-C6-C8-O9 5°; C6-C8-O9-C10 91°; C8-O9-C10-F11 -172° | 0.0 |
| 2 | C1-C2-C4-C5 162°; C4-C5-C6-O7 125°; C5-C6-C8-O9 -5°; C6-C8-O9-C10 -91°; C8-O9-C10-F11 -68° | 0.0 |
| 3 | C1-C2-C4-C5 -153°; C4-C5-C6-O7 -131°; C5-C6-C8-O9 10°; C6-C8-O9-C10 -178°; C8-O9-C10-F11 58° | 1.4 |
| 4 | C1-C2-C4-C5 160°; C4-C5-C6-O7 126°; C5-C6-C8-O9 -8°; C6-C8-O9-C10 177°; C8-O9-C10-F11 180° | 1.4 |
| 5 | C1-C2-C4-C5 -81°; C4-C5-C6-O7 -3°; C5-C6-C8-O9 -24°; C6-C8-O9-C10 -87°; C8-O9-C10-F11 175° | 7.4 |

CC(=O)/C=C/C(=O)C[SiH3]:

| conformer | shape | relative energy (kJ/mol) |
| --- | --- | --- |
| 1 | C1-C2-C4-C5 0°; C4-C5-C6-O7 177°; C5-C6-C8-Si9 87° | 0.0 |
| 2 | C1-C2-C4-C5 0°; C4-C5-C6-O7 -180°; C5-C6-C8-Si9 -180° | 2.4 |
| 3 | C1-C2-C4-C5 1°; C4-C5-C6-O7 -1°; C5-C6-C8-Si9 82° | 3.2 |
| 4 | C1-C2-C4-C5 180°; C4-C5-C6-O7 -2°; C5-C6-C8-Si9 -180° | 6.2 |
| 5 | C1-C2-C4-C5 0°; C4-C5-C6-O7 0°; C5-C6-C8-Si9 -180° | 7.7 |

CC(=O)/C=C/C(=O)Cc1ccc(F)cc1:

| conformer | shape | relative energy (kJ/mol) |
| --- | --- | --- |
| 1 | C1-C2-C4-C5 -2°; C4-C5-C6-O7 -179°; C5-C6-C8-C9 -78°; C6-C8-C9-C10 126° | 0.0 |
| 2 | C1-C2-C4-C5 -1°; C4-C5-C6-O7 178°; C5-C6-C8-C9 -77°; C6-C8-C9-C10 -58° | 0.0 |
| 3 | C1-C2-C4-C5 177°; C4-C5-C6-O7 0°; C5-C6-C8-C9 -68°; C6-C8-C9-C10 -68° | 1.8 |
| 4 | C1-C2-C4-C5 0°; C4-C5-C6-O7 1°; C5-C6-C8-C9 -63°; C6-C8-C9-C10 -64° | 2.3 |
| 5 | C1-C2-C4-C5 2°; C4-C5-C6-O7 4°; C5-C6-C8-C9 -62°; C6-C8-C9-C10 118° | 2.3 |

CC(=O)/C=C\C(=O)Cc1ccc(F)cc1:

| conformer | shape | relative energy (kJ/mol) |
| --- | --- | --- |
| 1 | C1-C2-C4-C5 -177°; C4-C5-C6-O7 103°; C5-C6-C8-C9 -71°; C6-C8-C9-C10 108° | 0.0 |
| 2 | C1-C2-C4-C5 -178°; C4-C5-C6-O7 -106°; C5-C6-C8-C9 5°; C6-C8-C9-C10 75° | 0.2 |
| 3 | C1-C2-C4-C5 -180°; C4-C5-C6-O7 -106°; C5-C6-C8-C9 7°; C6-C8-C9-C10 -103° | 0.2 |
| 4 | C1-C2-C4-C5 -178°; C4-C5-C6-O7 -106°; C5-C6-C8-C9 -170°; C6-C8-C9-C10 -98° | 0.4 |
| 5 | C1-C2-C4-C5 -146°; C4-C5-C6-O7 -147°; C5-C6-C8-C9 40°; C6-C8-C9-C10 -128° | 0.6 |